Proton affinities, calculated (gas phase, 298.15 K, ±0.6 kcal/mol):

COC(O)(CC(F)(F)F)SC

| ion formed | atom | proton affinity (kcal/mol) |
| --- | --- | --- |
| COC(O)(CC(F)(F)F)[SH+]C | S | 198.6 |

COC(O)(CC(F)(F)F)c1ccc(C)cc1

| ion formed | atom | proton affinity (kcal/mol) |
| --- | --- | --- |
| C[OH+]C(O)(CC(F)(F)F)c1ccc(C)cc1 | O | 198.3 |

COC(O)(CC(F)(F)F)c1ccc(N)cc1

| ion formed | atom | proton affinity (kcal/mol) |
| --- | --- | --- |
| COC(O)(CC(F)(F)F)c1ccc([NH3+])cc1 | N | 209.2 |

COC(O)(CC(F)F)OC(F)(F)F

| ion formed | atom | proton affinity (kcal/mol) |
| --- | --- | --- |
| C[OH+]C(O)(CC(F)F)OC(F)(F)F | O | 182.9 |

COC(O)(CC(N)=O)C1CC1

| ion formed | atom | proton affinity (kcal/mol) |
| --- | --- | --- |
| COC(O)(CC(N)=[OH+])C1CC1 | O | 219.6 |

COC(O)(CC(N)=O)OC(F)(F)F

| ion formed | atom | proton affinity (kcal/mol) |
| --- | --- | --- |
| COC(O)(CC(N)=[OH+])OC(F)(F)F | O | 208.3 |

COC(O)(CC1CC1)C(F)(F)F

| ion formed | atom | proton affinity (kcal/mol) |
| --- | --- | --- |
| C[OH+]C(O)(CC1CC1)C(F)(F)F | O | 192.6 |
| COC([OH2+])(CC1CC1)C(F)(F)F | O | 185.5 |

COC(O)(CC1CCC1)c1ccncc1

| ion formed | atom | proton affinity (kcal/mol) |
| --- | --- | --- |
| COC(O)(CC1CCC1)c1cc[nH+]cc1 | N | 228.4 |
| C[OH+]C(O)(CC1CCC1)c1ccncc1 | O | 196.8 |

COC(O)(CC=O)C(F)F

| ion formed | atom | proton affinity (kcal/mol) |
| --- | --- | --- |
| C[OH+]C(O)(CC=O)C(F)F | O | 196.5 |
| COC(O)(CC=[OH+])C(F)F | O | 196.0 |

COC(O)(CC=O)P(C)C

| ion formed | atom | proton affinity (kcal/mol) |
| --- | --- | --- |
| COC(O)(CC=O)[PH+](C)C | P | 228.3 |
| C[OH+]C(O)(CC=O)P(C)C | O | 208.8 |
| COC(O)(CC=[OH+])P(C)C | O | 204.5 |
| COC([OH2+])(CC=O)P(C)C | O | 203.3 |